One bond to hydrogen stretched or pressed: computed positions (Å) and forces (kcal/mol/Å, ±0.2); atoms in the order of the SMILES, hydrogens last

| molecule | bond | relaxed length (Å) | length (Å) | force on H, away from its neighbour (kcal/mol/Å) | energy above the relaxed shape (kcal/mol) |
| --- | --- | --- | --- | --- | --- |
| COc1ccc(-c2cnn[nH]2)cc1 | C5–H18 | 1.082 | 1.191 | -63.8 | 3.8 |

# COc1ccc(-c2cnn[nH]2)cc1

| atom | x (Å) | y (Å) | z (Å) | Fx (kcal/mol/Å) | Fy (kcal/mol/Å) | Fz (kcal/mol/Å) |
| --- | --- | --- | --- | --- | --- | --- |
| C1 | -0.986 | -2.329 | -3.145 | 0.7 | -1.0 | -0.3 |
| O2 | -0.428 | -2.582 | -1.869 | 0.0 | 0.1 | 0.3 |
| C3 | -0.234 | -1.513 | -1.058 | 0.0 | 1.4 | -0.5 |
| C4 | 0.314 | -1.793 | 0.195 | 1.1 | -2.2 | 2.6 |
| C5 | 0.542 | -0.772 | 1.097 | 21.0 | -12.3 | 52.8 |
| C6 | 0.242 | 0.556 | 0.770 | 1.3 | -0.3 | 3.9 |
| C7 | 0.468 | 1.642 | 1.719 | 0.2 | 0.4 | 0.0 |
| C8 | -0.181 | 2.833 | 1.955 | 0.4 | -0.5 | -0.2 |
| N9 | 0.439 | 3.485 | 2.975 | -0.1 | 0.5 | 0.2 |
| N10 | 1.443 | 2.769 | 3.387 | 0.0 | -0.3 | -0.3 |
| N11 | 1.463 | 1.655 | 2.637 | 0.2 | -0.2 | 0.1 |
| C12 | -0.297 | 0.823 | -0.484 | -0.3 | -0.4 | -0.7 |
| C13 | -0.542 | -0.198 | -1.398 | -0.1 | -0.9 | -0.1 |
| H14 | -1.075 | -3.297 | -3.626 | 0.0 | 0.5 | 0.0 |
| H15 | -1.972 | -1.871 | -3.061 | -0.7 | 0.2 | 0.2 |
| H16 | -0.335 | -1.685 | -3.738 | 0.1 | 0.2 | -0.1 |
| H17 | 0.538 | -2.821 | 0.444 | -0.2 | 0.4 | -0.2 |
| H18 | 0.972 | -1.037 | 2.176 | -23.1 | 14.1 | -57.8 |
| H19 | -1.052 | 3.237 | 1.474 | -0.3 | 0.2 | 0.0 |
| H20 | 2.198 | 0.983 | 2.774 | -0.4 | 0.2 | -0.2 |
| H21 | -0.521 | 1.844 | -0.762 | 0.1 | 0.1 | 0.2 |
| H22 | -0.960 | 0.046 | -2.362 | 0.0 | 0.1 | -0.1 |